Calculated positions (Å), relaxed molecules. Atoms in the order of the SMILES, hydrogens last

CN(C)COC(=O)OCOc1ccccc1

atom x y z
C1 2.721 -2.176 1.202
N2 2.858 -0.866 1.816
C3 2.982 0.188 0.822
C4 1.901 -0.608 2.817
O5 0.514 -0.634 2.318
C6 -0.021 0.543 2.027
O7 0.459 1.629 2.209
O8 -1.236 0.311 1.490
C9 -1.882 1.461 0.962
O10 -1.390 1.802 -0.292
C11 -1.755 1.017 -1.358
C12 -2.356 -0.232 -1.241
C13 -2.686 -0.935 -2.399
C14 -2.411 -0.411 -3.654
C15 -1.798 0.835 -3.754
C16 -1.470 1.550 -2.612
H17 2.651 -2.937 1.978
H18 3.602 -2.380 0.597
H19 1.834 -2.248 0.562
H20 3.866 -0.002 0.217
H21 2.115 0.241 0.153
H22 3.091 1.150 1.318
H23 2.067 0.366 3.267
H24 1.910 -1.402 3.557
H25 -2.935 1.195 0.917
H26 -1.697 2.315 1.603
H27 -2.540 -0.674 -0.274
H28 -3.151 -1.906 -2.307
H29 -2.667 -0.967 -4.543
H30 -1.576 1.254 -4.725
H31 -0.999 2.520 -2.669

Angles: C1–N2–C3 112°, C1–N2–C4 114°, C3–N2–C4 114°, N2–C4–O5 113°, C4–O5–C6 116°, O5–C6–O7 127°, O5–C6–O8 107°, O7–C6–O8 125°, C6–O8–C9 115°, O8–C9–O10 112°, C9–O10–C11 118°, O10–C11–C12 124°, O10–C11–C16 115°, C12–C11–C16 121°, C11–C12–C13 119°, C12–C13–C14 121°, C13–C14–C15 119°, C14–C15–C16 120°, C11–C16–C15 120°

O=C(O)C=C=CCc1ccco1

atom x y z
O1 1.966 4.513 1.583
C2 1.292 3.745 0.944
O3 0.147 4.111 0.335
C4 1.632 2.322 0.751
C5 0.891 1.497 0.048
C6 0.142 0.677 -0.631
C7 -0.983 -0.122 -0.016
C8 -0.816 -1.582 -0.237
C9 -0.573 -2.629 0.589
C10 -0.503 -3.793 -0.245
C11 -0.706 -3.359 -1.510
O12 -0.899 -2.011 -1.528
H13 0.036 5.049 0.531
H14 2.544 1.998 1.230
H15 0.322 0.553 -1.693
H16 -1.032 0.068 1.054
H17 -1.927 0.205 -0.457
H18 -0.458 -2.579 1.657
H19 -0.327 -4.810 0.058
H20 -0.745 -3.852 -2.464

Angles: O1–C2–O3 123°, O1–C2–C4 124°, O3–C2–C4 113°, C2–C4–C5 123°, C4–C5–C6 179°, C5–C6–C7 123°, C6–C7–C8 112°, C7–C8–C9 134°, C7–C8–O12 116°, C9–C8–O12 110°, C8–C9–C10 106°, C9–C10–C11 106°, C10–C11–O12 111°, C8–O12–C11 107°

C=C(O)/C=C/c1ccc([N+](=O)[O-])cc1

atom x y z
C1 0.186 2.956 -3.430
C2 -0.132 2.724 -2.148
O3 -0.647 3.671 -1.312
C4 0.043 1.426 -1.519
C5 -0.265 1.182 -0.235
C6 -0.111 -0.097 0.458
C7 0.338 -1.263 -0.178
C8 0.469 -2.450 0.522
C9 0.146 -2.469 1.872
N10 0.277 -3.726 2.615
O11 -0.004 -3.713 3.805
O12 0.659 -4.711 2.000
C13 -0.301 -1.340 2.536
C14 -0.427 -0.160 1.820
H15 0.589 2.161 -4.034
H16 0.050 3.927 -3.884
H17 -0.736 4.493 -1.799
H18 0.449 0.656 -2.161
H19 -0.661 1.998 0.356
H20 0.584 -1.249 -1.229
H21 0.811 -3.354 0.044
H22 -0.543 -1.396 3.586
H23 -0.776 0.734 2.321

Angles: C1–C2–O3 124°, C1–C2–C4 123°, O3–C2–C4 114°, C2–C4–C5 123°, C4–C5–C6 126°, C5–C6–C7 123°, C5–C6–C14 118°, C7–C6–C14 118°, C6–C7–C8 121°, C7–C8–C9 119°, C8–C9–N10 119°, C8–C9–C13 122°, N10–C9–C13 119°, C9–N10–O11 118°, C9–N10–O12 118°, O11–N10–O12 125°, C9–C13–C14 118°, C6–C14–C13 121°

O=C(O)N(c1ccc(Cl)cc1)C(F)(F)F

atom x y z
O1 2.768 -2.131 -0.080
C2 1.736 -1.580 -0.351
O3 1.127 -1.645 -1.547
N4 0.999 -0.800 0.525
C5 -0.096 0.011 0.072
C6 -1.385 -0.503 0.109
C7 -2.449 0.269 -0.335
C8 -2.203 1.553 -0.807
Cl9 -3.525 2.518 -1.363
C10 -0.917 2.075 -0.841
C11 0.143 1.295 -0.399
C12 1.551 -0.565 1.816
F13 1.812 -1.695 2.454
F14 2.681 0.143 1.766
F15 0.677 0.127 2.538
H16 1.691 -2.207 -2.089
H17 -1.549 -1.504 0.480
H18 -3.458 -0.115 -0.318
H19 -0.752 3.077 -1.209
H20 1.152 1.680 -0.421

Angles: O1–C2–O3 125°, O1–C2–N4 125°, O3–C2–N4 110°, C2–N4–C5 122°, C2–N4–C12 117°, C5–N4–C12 119°, N4–C5–C6 119°, N4–C5–C11 120°, C6–C5–C11 121°, C5–C6–C7 120°, C6–C7–C8 119°, C7–C8–Cl9 119°, C7–C8–C10 121°, Cl9–C8–C10 119°, C8–C10–C11 119°, C5–C11–C10 120°, N4–C12–F13 112°, N4–C12–F14 112°, N4–C12–F15 109°, F13–C12–F14 108°, F13–C12–F15 108°, F14–C12–F15 108°